Computed hydrogenation of the C=N bond with [H][H] by substituent (isolated molecules, 298.15 K, from a machine-learned potential, ±0.02 eV)

| substituent | molecule | product | reaction enthalpy (eV) |
| --- | --- | --- | --- |
| chloro | N=C(C[SiH3])OCCl | NC(C[SiH3])OCCl | -0.730 |
| 2-oxopropyl | CC(=O)CCOC(=N)C[SiH3] | CC(=O)CCOC(N)C[SiH3] | -0.596 |
| cyanomethyl | N#CCCOC(=N)C[SiH3] | N#CCCOC(N)C[SiH3] | -0.543 |
| H | COC(=N)C[SiH3] | COC(N)C[SiH3] | -0.529 |
| dihydroxyboryl | N=C(C[SiH3])OCB(O)O | NC(C[SiH3])OCB(O)O | -0.522 |
| hydroxy | N=C(C[SiH3])OCO | NC(C[SiH3])OCO | -0.486 |